# Calculated conformers (gas phase, atoms numbered as in the SMILES, hydrogens last, ±0.4 kJ/mol)

## C/C=C\[C@@H]1CO1

conformer: shape; relative energy (kJ/mol)
- 1: C2-C3-C4-C5 -148°; 0.00
- 2: C2-C3-C4-C5 97°; 6.88

## NS(=O)(=O)c1ncc(CSc2cnc3c(n2)CC3)nn1

conformer: shape | relative energy (kJ/mol)
- 1: H21-N1-S2-O3 178°; N1-S2-C5-N6 -179°; C7-C8-C9-S10 110°; C8-C9-S10-C11 -72°; C9-S10-C11-C12 173° | 0.00
- 2: H21-N1-S2-O3 -118°; N1-S2-C5-N6 -142°; C7-C8-C9-S10 110°; C8-C9-S10-C11 -74°; C9-S10-C11-C12 174° | 8.58
- 3: H21-N1-S2-O3 16°; N1-S2-C5-N6 -145°; C7-C8-C9-S10 108°; C8-C9-S10-C11 -75°; C9-S10-C11-C12 176° | 8.61
- 4: H21-N1-S2-O3 -152°; N1-S2-C5-N6 141°; C7-C8-C9-S10 111°; C8-C9-S10-C11 -72°; C9-S10-C11-C12 173° | 8.96
- 5: H21-N1-S2-O3 -7°; N1-S2-C5-N6 -56°; C7-C8-C9-S10 -111°; C8-C9-S10-C11 74°; C9-S10-C11-C12 -177° | 10.09

## CS(=O)(=O)c1cccc(OC(F)(F)F)c1

- 1: C1-S2-C5-C6 90°; C8-C9-O10-C11 87°; C9-O10-C11-F12 179° | 0.00
- 2: C1-S2-C5-C6 92°; C8-C9-O10-C11 180°; C9-O10-C11-F12 179° | 0.05
- 3: C1-S2-C5-C6 93°; C8-C9-O10-C11 1°; C9-O10-C11-F12 60° | 0.89